# Geometry and vibrations (calculated, isolated molecules, Å, at the energy minimum)

## C=CC[P@@](C)c1cc(C(N)=O)ccc1Cc1nc[nH]n1, C14H17N4OP

Vibrational wavenumbers, cm⁻¹: 8, 32, 38, 40, 50, 62, 79, 98, 110, 128, 179, 186, 198, 244, 256, 266, 285, 307, 345, 383, 385, 400, 418, 431, 465, 497, 531, 541, 566, 591, 621, 678, 686, 691, 711, 732, 756, 766, 780, 820, 829, 871, 872, 886, 902, 917, 922, 926, 940, 954, 996, 999, 1001, 1022, 1080, 1087, 1095, 1100, 1147, 1162, 1164, 1198, 1219, 1223, 1232, 1290, 1298, 1318, 1321, 1327, 1340, 1368, 1382, 1415, 1446, 1463, 1473, 1477, 1481, 1487, 1493, 1523, 1561, 1604, 1626, 1646, 1685, 1756, 3025, 3028, 3068, 3098, 3113, 3124, 3130, 3139, 3152, 3173, 3185, 3210, 3234, 3267, 3596, 3682, 3727
Zero-point energy: 777 kJ/mol
Entropy at 298.15 K (vibrations below 60 cm^-1 counted as 60): 616.9 J/(mol K)
Rotational constants (GHz): 0.331, 0.244, 0.162

37
C14H17N4OP
O 1.367 -1.014 4.729
H 1.166 1.310 1.582
C -1.066 1.708 -0.805
H 0.867 -3.499 0.585
C 0.945 -2.442 0.807
H 1.527 3.297 -1.455
H 1.338 2.885 0.249
H 1.320 -2.737 2.909
H 2.682 2.198 -0.697
H -1.731 0.847 -0.885
N -1.366 -3.694 -1.860
H 1.065 -2.964 -1.789
H 2.520 1.476 3.223
C 1.634 2.495 -0.726
P 0.608 1.085 -1.302
H -1.451 4.394 -0.324
H -4.076 -1.927 -1.823
N -1.979 -1.524 -1.694
C -0.966 -2.440 -1.732
H -1.696 2.531 -2.743
C 0.866 -0.148 0.039
H 2.369 1.216 4.911
C 0.781 -1.522 -0.234
H -3.295 -4.373 -2.006
N -2.712 -3.563 -1.908
H 0.714 -1.330 -2.373
H -1.040 2.044 0.235
C 1.199 -2.028 2.102
C 1.130 0.254 1.354
C -3.057 -2.271 -1.808
C -1.504 2.809 -1.712
C 1.581 -0.265 3.795
C -1.638 4.084 -1.344
C 0.473 -2.069 -1.610
H -1.945 4.843 -2.048
C 1.304 -0.667 2.382
N 2.063 1.001 3.979

## C=CC[P@@](C)c1ccccc1COc1c(S)cccc1C(C)(C)C, C21H27OPS

Vibrational wavenumbers, cm⁻¹: 15, 35, 38, 49, 68, 73, 84, 91, 112, 123, 131, 167, 169, 176, 201, 208, 231, 235, 258, 266, 270, 290, 307, 318, 329, 335, 338, 360, 368, 388, 396, 412, 417, 420, 425, 469, 515, 531, 557, 576, 590, 592, 599, 650, 686, 713, 742, 750, 760, 767, 776, 798, 823, 846, 864, 884, 892, 903, 911, 912, 922, 928, 950, 954, 954, 965, 967, 985, 993, 1003, 1005, 1016, 1049, 1055, 1064, 1077, 1095, 1117, 1139, 1158, 1179, 1180, 1216, 1219, 1227, 1230, 1233, 1246, 1258, 1276, 1294, 1301, 1308, 1315, 1324, 1328, 1394, 1397, 1408, 1425, 1447, 1459, 1466, 1472, 1476, 1478, 1484, 1490, 1497, 1500, 1506, 1510, 1512, 1519, 1534, 1614, 1616, 1625, 1639, 1690, 2705, 3020, 3026, 3028, 3029, 3033, 3050, 3075, 3095, 3097, 3102, 3108, 3111, 3114, 3132, 3141, 3151, 3158, 3163, 3177, 3183, 3184, 3196, 3199, 3205, 3230, 3235
Zero-point energy: 1118 kJ/mol
Entropy at 298.15 K (vibrations below 60 cm^-1 counted as 60): 703.0 J/(mol K)
Rotational constants (GHz): 0.311, 0.154, 0.114

51
C21H27OPS
H -3.017 -1.244 -3.919
H 1.714 -1.624 -0.768
H 2.947 -0.030 -4.714
H -1.614 -1.011 -0.429
C 3.773 -0.673 2.435
C -2.176 -1.207 -1.336
C -2.151 1.269 -1.726
H -3.232 -1.242 -1.060
H -1.468 2.801 1.499
C 1.976 -0.104 -4.244
H -2.993 0.504 -4.209
C 3.069 -1.010 1.286
H 3.561 -1.561 0.495
H -1.899 -2.183 -1.736
H -1.281 -0.474 -4.998
H 2.770 0.877 -0.884
H 3.679 0.337 4.329
C 1.085 0.086 2.137
C -0.484 2.334 1.558
H 0.008 2.439 0.593
C -1.385 -0.664 4.324
H 0.163 -1.682 0.088
H 0.909 -0.458 -6.064
H -2.038 -1.379 3.834
C 0.836 -0.326 -4.994
H 4.805 -0.974 2.546
H -0.058 -0.349 5.933
H -0.835 -2.023 5.837
C 1.029 -1.058 -0.138
C 1.813 0.433 3.278
C 0.614 -0.034 -2.238
S 3.355 0.366 -1.973
H -4.025 -0.169 -2.952
P -0.681 0.543 1.926
H -2.060 2.061 -2.471
C -1.271 0.677 3.676
C 3.142 0.059 3.433
H -2.261 1.134 3.586
H -0.659 1.353 4.276
C -1.962 -0.105 -2.380
C -0.564 -0.177 -2.999
C -0.409 -0.339 -4.378
C -0.725 -1.031 5.422
C -3.054 -0.265 -3.439
C 1.733 -0.642 1.124
H -3.146 1.332 -1.281
H -1.415 1.435 -0.946
C 1.867 0.053 -2.864
H 0.111 2.838 2.320
H 1.339 0.998 4.067
O 0.565 0.104 -0.864

## C=CC[P@@](C)c1nc(OC)cn1COc1cccc2c1CCC2, C18H23N2O2P

Vibrational wavenumbers, cm⁻¹: 21, 30, 35, 49, 58, 63, 90, 99, 100, 102, 135, 150, 162, 179, 188, 213, 233, 239, 255, 261, 276, 285, 313, 359, 392, 420, 454, 467, 491, 500, 509, 534, 578, 590, 590, 620, 651, 678, 682, 708, 710, 729, 732, 778, 793, 809, 823, 826, 869, 892, 907, 910, 928, 929, 931, 955, 964, 983, 1003, 1020, 1021, 1057, 1066, 1077, 1079, 1083, 1086, 1149, 1154, 1175, 1186, 1192, 1200, 1202, 1213, 1215, 1224, 1244, 1252, 1270, 1304, 1306, 1316, 1322, 1327, 1345, 1350, 1360, 1398, 1420, 1443, 1450, 1457, 1467, 1468, 1478, 1481, 1484, 1488, 1494, 1496, 1500, 1508, 1514, 1514, 1618, 1632, 1655, 1686, 3024, 3031, 3036, 3039, 3046, 3054, 3076, 3095, 3101, 3104, 3118, 3118, 3130, 3135, 3140, 3146, 3151, 3163, 3178, 3189, 3201, 3234, 3286
Zero-point energy: 1002 kJ/mol
Entropy at 298.15 K (vibrations below 60 cm^-1 counted as 60): 667.9 J/(mol K)
Rotational constants (GHz): 0.279, 0.231, 0.183

46
C18H23N2O2P
C 0.804 3.260 1.601
C -2.562 2.197 0.383
O -0.792 -0.651 2.878
H -3.026 2.939 -0.253
C -1.371 0.268 2.020
H 1.055 1.543 2.969
N 1.881 -1.499 -0.427
C -1.979 -0.111 -2.738
H -0.890 -0.129 -4.543
H 0.513 3.830 2.484
H 0.161 3.284 -0.484
N 0.665 -1.786 1.402
C -1.861 -0.082 -4.066
H 0.001 -3.935 -1.994
H -0.231 -2.558 3.099
H 0.832 -2.504 -2.644
C -3.274 1.064 0.775
H 4.360 -1.990 -1.296
H 1.450 1.192 1.294
P -0.848 -1.905 -0.975
H 1.789 3.603 1.291
H -0.714 4.439 0.516
O 4.010 -1.222 0.601
C -0.652 1.388 1.634
C 2.682 -1.432 0.668
H -1.306 -2.274 1.695
H 0.125 -0.105 -2.297
C -0.833 -0.242 -1.792
C 0.773 1.759 1.940
H 2.243 -1.595 2.860
H -4.298 0.932 0.455
H -0.916 0.494 -0.989
H 5.588 -0.900 -0.598
C -2.686 0.104 1.592
H -0.827 -2.901 -3.167
H -2.966 -0.065 -2.290
C -1.254 2.351 0.821
C 1.965 -1.603 1.824
C 0.653 -1.708 0.038
C -0.266 3.446 0.510
C -0.473 -1.888 2.279
C 4.525 -1.083 -0.717
H -2.728 -0.003 -4.706
H -3.245 -0.765 1.911
C -0.130 -2.907 -2.330
H 4.053 -0.248 -1.233

## C=CC[P@@](C)c1nnc(NN)nc1C(C)(C)C, C11H20N5P

Vibrational wavenumbers, cm⁻¹: 25, 30, 60, 74, 86, 130, 135, 144, 149, 171, 178, 189, 213, 218, 237, 245, 267, 289, 305, 316, 324, 358, 373, 392, 394, 421, 480, 508, 534, 551, 572, 592, 697, 717, 731, 752, 760, 831, 840, 855, 902, 909, 934, 949, 954, 955, 958, 966, 1019, 1019, 1046, 1052, 1072, 1085, 1117, 1183, 1217, 1232, 1232, 1244, 1259, 1284, 1315, 1325, 1345, 1363, 1397, 1401, 1423, 1440, 1441, 1465, 1472, 1480, 1482, 1486, 1491, 1506, 1510, 1511, 1528, 1562, 1570, 1685, 1709, 3030, 3032, 3033, 3034, 3042, 3101, 3104, 3105, 3118, 3123, 3126, 3130, 3132, 3134, 3139, 3150, 3234, 3472, 3552, 3642
Zero-point energy: 814 kJ/mol
Entropy at 298.15 K (vibrations below 60 cm^-1 counted as 60): 594.8 J/(mol K)
Rotational constants (GHz): 0.532, 0.343, 0.283

37
C11H20N5P
C 0.814 -0.131 0.361
H -3.473 1.822 0.389
C 2.207 -1.153 2.562
H -0.168 -3.194 -2.602
C 0.429 -3.238 -0.581
H 2.022 -0.282 3.189
H 3.065 -0.963 1.919
C 1.261 1.737 -1.417
N 2.264 0.892 -1.131
H -2.559 1.746 -1.124
C 0.574 -2.917 -1.867
H -2.311 -0.776 -0.826
H -1.093 1.911 2.324
C -1.633 0.744 0.572
C -0.220 0.765 0.000
H 1.606 -3.704 1.145
N 0.031 1.707 -0.904
H -2.045 2.842 0.154
N 1.564 2.719 -2.310
H -2.602 1.006 2.478
H -0.233 2.892 -3.115
H 2.412 -2.003 3.213
H 2.341 -2.508 0.056
H 2.397 2.574 -2.853
N 0.571 3.486 -2.936
H -0.459 -3.775 -0.265
H 0.259 4.186 -2.276
C -1.583 0.966 2.089
C -2.473 1.861 -0.045
H 1.445 -2.374 -2.212
N 2.014 -0.031 -0.229
C 1.402 -2.857 0.486
H -3.345 -0.560 0.592
H -1.818 -1.430 0.743
H -1.061 0.160 2.601
P 0.708 -1.526 1.572
C -2.310 -0.594 0.249

## C=CC[P@@](C)c1nnon1, C5H8N3OP

Vibrational wavenumbers, cm⁻¹: 41, 44, 89, 121, 155, 179, 227, 257, 329, 367, 403, 462, 591, 655, 698, 710, 735, 757, 808, 912, 919, 928, 936, 961, 1020, 1040, 1051, 1089, 1206, 1237, 1243, 1328, 1330, 1426, 1441, 1464, 1470, 1471, 1521, 1686, 3044, 3044, 3096, 3135, 3143, 3146, 3155, 3239
Zero-point energy: 349 kJ/mol
Entropy at 298.15 K (vibrations below 60 cm^-1 counted as 60): 429.9 J/(mol K)
Rotational constants (GHz): 1.841, 0.824, 0.732

18
C5H8N3OP
H -1.526 -2.531 -0.968
N -0.138 2.328 1.254
H -1.278 -0.327 1.870
C -1.439 -0.548 -0.256
H -1.674 0.488 -0.474
P 1.005 -0.251 1.163
C -1.742 -1.486 -1.152
C 0.754 1.467 0.619
H -2.221 -1.235 -2.087
H 2.712 -0.453 -0.526
H 1.891 -1.989 -0.235
C 1.740 -0.919 -0.373
N -0.033 3.452 0.709
H -0.739 -1.886 1.261
O 0.929 3.366 -0.286
N 1.405 2.089 -0.319
H 1.113 -0.748 -1.245
C -0.759 -0.816 1.044